# Conformers, computed (isolated molecules, atoms numbered as in the SMILES, hydrogens last, ±0.4 kJ/mol)

## C=Cc1cc(-c2ccc(N)cc2)on1

| conformer | shape | relative energy (kJ/mol) |
| --- | --- | --- |
| 1 | C1-C2-C3-C4 0°; C4-C5-C6-C7 -177°; C8-C9-N10-H21 -157° | 0.0 |
| 2 | C1-C2-C3-C4 -179°; C4-C5-C6-C7 -177°; C8-C9-N10-H21 -157° | 6.6 |

## C/C(=N/Cc1[nH]nc(F)c1[N+](=O)[O-])[C@@H]1O[C@@H]2NCC[C@@H]21

| conformer | shape | relative energy (kJ/mol) |
| --- | --- | --- |
| 1 | C2-N3-C4-C5 176°; N3-C4-C5-N6 -1°; C8-C10-N11-O12 -180°; C1-C2-C14-O15 -7° | 0.0 |
| 2 | C2-N3-C4-C5 100°; N3-C4-C5-N6 -92°; C8-C10-N11-O12 6°; C1-C2-C14-O15 171°; hydrogen bond N6-H···N17 2.02 Å | 4.9 |
| 3 | C2-N3-C4-C5 -173°; N3-C4-C5-N6 -1°; C8-C10-N11-O12 -179°; C1-C2-C14-O15 177° | 11.2 |
| 4 | C2-N3-C4-C5 175°; N3-C4-C5-N6 3°; C8-C10-N11-O12 -180°; C1-C2-C14-O15 -171° | 16.8 |

## NC[C@@H](Cc1ccc(N)cc1)C(=O)O

| conformer | shape | relative energy (kJ/mol) |
| --- | --- | --- |
| 1 | H15-N1-C2-C3 -73°; N1-C2-C3-C4 169°; C2-C3-C4-C5 50°; C3-C4-C5-C6 -101°; C7-C8-N9-H24 -156°; hydrogen bond O14-H···N1 1.76 Å | 0.0 |
| 2 | H15-N1-C2-C3 -168°; N1-C2-C3-C4 -80°; C2-C3-C4-C5 58°; C3-C4-C5-C6 -103°; C7-C8-N9-H24 -28°; hydrogen bond O14-H···N1 1.71 Å | 0.1 |
| 3 | H15-N1-C2-C3 168°; N1-C2-C3-C4 168°; C2-C3-C4-C5 -65°; C3-C4-C5-C6 -71°; C7-C8-N9-H24 157°; hydrogen bond O14-H···N1 1.79 Å | 1.2 |
| 4 | H15-N1-C2-C3 171°; N1-C2-C3-C4 -55°; C2-C3-C4-C5 -62°; C3-C4-C5-C6 94°; C7-C8-N9-H24 156° | 3.2 |
| 5 | H15-N1-C2-C3 75°; N1-C2-C3-C4 171°; C2-C3-C4-C5 61°; C3-C4-C5-C6 82°; C7-C8-N9-H24 -28° | 6.8 |

## O=C(Nc1cnc(SC[C@@H]2CCN2)cn1)c1cccc2nn[nH]c12

| conformer | shape | relative energy (kJ/mol) |
| --- | --- | --- |
| 1 | O1-C2-N3-C4 0°; C2-N3-C4-C5 3°; N6-C7-S8-C9 4°; C7-S8-C9-C10 79°; S8-C9-C10-C11 169° | 0.0 |
| 2 | O1-C2-N3-C4 0°; C2-N3-C4-C5 5°; N6-C7-S8-C9 -3°; C7-S8-C9-C10 -79°; S8-C9-C10-C11 -70° | 0.6 |
| 3 | O1-C2-N3-C4 1°; C2-N3-C4-C5 -1°; N6-C7-S8-C9 -2°; C7-S8-C9-C10 175°; S8-C9-C10-C11 -77° | 11.1 |
| 4 | O1-C2-N3-C4 0°; C2-N3-C4-C5 -5°; N6-C7-S8-C9 1°; C7-S8-C9-C10 -91°; S8-C9-C10-C11 176°; hydrogen bond N13-H···N6 2.25 Å | 12.3 |